**Bonds broken and formed (calculated, isolated molecules, 298.15 K, bond dissociation enthalpies in kJ/mol, ±2 kJ/mol)**

CSCC(C)C(F)(F)F + O (water) -> CO (methanol) + CC(CS)C(F)(F)F: ΔH 57 kJ/mol
  broken: C-S in CSCC(C)C(F)(F)F 308, O-H in O (water) 496
  formed: C-O in CO (methanol) 384, S-H in CC(CS)C(F)(F)F 363